## Conformers of CC(C)(C)COc1cccc(C(=O)O)c1, computed (gas phase, atoms numbered as in the SMILES, hydrogens last, machine-learned potential, ±0.4 kJ/mol)

conformer: shape | ΔE (kJ/mol)
1: C1-C2-C5-O6 -61°; C2-C5-O6-C7 -180°; C5-O6-C7-C8 180°; C10-C11-C12-O13 -179°; C11-C12-O14-H30 180° | 0.0
2: C1-C2-C5-O6 -180°; C2-C5-O6-C7 180°; C5-O6-C7-C8 180°; C10-C11-C12-O13 0°; C11-C12-O14-H30 -180° | 1.4
3: C1-C2-C5-O6 -180°; C2-C5-O6-C7 -180°; C5-O6-C7-C8 0°; C10-C11-C12-O13 0°; C11-C12-O14-H30 -180° | 2.7
4: C1-C2-C5-O6 -61°; C2-C5-O6-C7 -180°; C5-O6-C7-C8 0°; C10-C11-C12-O13 -179°; C11-C12-O14-H30 180° | 2.9